Computed proton affinities of O=[N+]([O-])C=CCS (gas phase, 298.15 K, ±1.8 kJ/mol)

ion formed              atom  proton affinity (kJ/mol)
O=[N+]([O-])C=CC[SH2+]  S     771